A relaxed molecule: calculated positions (bohr); atoms in the order of the SMILES, hydrogens last

{"atoms": ["N", "C", "C", "C", "C", "C", "O", "O", "C", "C", "C", "C", "C", "N", "C", "C", "H", "H", "H", "H", "H", "H", "H", "H", "H", "H", "H", "H"],
 "positions": [[10.561, -3.299, -3.55], [9.094, -2.853, -1.994], [7.245, -2.245, -0.03], [7.116, 0.559, 0.438], [5.181, 1.791, 1.494], [2.839, 0.542, 2.359], [2.499, -1.718, 2.437], [1.128, 2.263, 3.071], [-1.305, 1.262, 3.851], [-2.99, 0.783, 1.633], [-3.209, -1.62, 0.579], [-4.744, -2.042, -1.504], [-6.091, -0.054, -2.599], [-7.715, -0.492, -4.626], [-5.882, 2.357, -1.544], [-4.351, 2.757, 0.544], [7.782, -3.228, 1.701], [5.404, -2.991, -0.555], [8.752, 1.646, -0.132], [5.27, 3.815, 1.732], [-0.986, -0.452, 4.938], [-2.066, 2.732, 5.064], [-2.15, -3.169, 1.389], [-4.905, -3.921, -2.292], [-7.273, -2.013, -5.677], [-8.051, 1.034, -5.712], [-6.936, 3.911, -2.357], [-4.211, 4.639, 1.335]]}

Bonds of each atom but hydrogen, with their lengths:
N1: C2 2.185
C2: N1 2.185, C3 2.765
C3: C2 2.765, C4 2.846, H17 2.062, H18 2.055
C4: C3 2.846, C5 2.525, H19 2.045
C5: C4 2.525, C6 2.792, H20 2.040
C6: C5 2.792, O7 2.287, O8 2.529
O7: C6 2.287
O8: C6 2.529, C9 2.744
C9: O8 2.744, C10 2.826, H21 2.055, H22 2.052
C10: C9 2.826, C11 2.633, C16 2.633
C11: C10 2.633, C12 2.622, H23 2.044
C12: C11 2.622, C13 2.639, H24 2.044
C13: C12 2.639, N14 2.634, C15 2.640
N14: C13 2.634, H25 1.901, H26 1.903
C15: C13 2.640, C16 2.620, H27 2.046
C16: C10 2.633, C15 2.620, H28 2.046

Double bonds: C4=C5, C6=O7
Triple bond: N1#C2
Aromatic bonds: C10:C11, C10:C16, C11:C12, C12:C13, C13:C15, C15:C16

SMILES: N#CC/C=C\C(=O)OCc1ccc(N)cc1